Calculated conformers of C=C(C)C/C(=N\O)[C@@H]1CO1 (gas phase, atoms numbered as in the SMILES, hydrogens last, ±0.1 kcal/mol)

conformer  shape                                                                       relative energy (kcal/mol)
1          C1-C2-C4-C5 -8°; C2-C4-C5-N6 88°; C5-N6-O7-H18 178°; C4-C5-C8-C9 28°        0.00
2          C1-C2-C4-C5 125°; C2-C4-C5-N6 94°; C5-N6-O7-H18 177°; C4-C5-C8-C9 31°       0.15
3          C1-C2-C4-C5 -112°; C2-C4-C5-N6 -91°; C5-N6-O7-H18 -179°; C4-C5-C8-C9 48°    1.60
4          C1-C2-C4-C5 -110°; C2-C4-C5-N6 -101°; C5-N6-O7-H18 -178°; C4-C5-C8-C9 145°  1.99
5          C1-C2-C4-C5 12°; C2-C4-C5-N6 -97°; C5-N6-O7-H18 -179°; C4-C5-C8-C9 145°     2.57